Computed electron affinities of radicals (gas phase, 298.15 K, machine-learned potential, ±0.4 kcal/mol):

radical: anion | electron affinity (kcal/mol)
- FCC=NC[S]: FCC=NC[S-] | 55.6